# Effects of one substituent (computed, gas phase, 298.15 K, machine-learned potential, ±2 kJ/mol)

## Bond dissociation enthalpy

substituent	molecule	product	bond dissociation enthalpy (kJ/mol)
H	CNC(=O)CP(C)C	C[NH] + CP(C)C[C]=O	402
cyclobutyl	CP(C)CC(=O)NCC1CCC1	CP(C)C[C]=O + [NH]CC1CCC1	406
allyl	C=CCCNC(=O)CP(C)C	C=CCC[NH] + CP(C)C[C]=O	408
chloromethyl	CP(C)CC(=O)NCCCl	CP(C)C[C]=O + [NH]CCCl	410
benzyl	CP(C)CC(=O)NCCc1ccccc1	CP(C)C[C]=O + [NH]CCc1ccccc1	411
2-hydroxyethyl	CP(C)CC(=O)NCCCO	CP(C)C[C]=O + [NH]CCCO	414

## Condensation of the acid with methylamine with CN

substituent	molecule	product	reaction enthalpy (kJ/mol)
propynyl	CC#CC(CBr)C(=O)O	CC#CC(CBr)C(=O)NC + O	-42
2-furyl	O=C(O)C(CBr)c1ccco1	CNC(=O)C(CBr)c1ccco1 + O	-38
2-oxopropyl	CC(=O)CC(CBr)C(=O)O	CNC(=O)C(CBr)CC(C)=O + O	-36
isopropyl	CC(C)C(CBr)C(=O)O	CNC(=O)C(CBr)C(C)C + O	-35
4-methoxyphenyl	COc1ccc(C(CBr)C(=O)O)cc1	CNC(=O)C(CBr)c1ccc(OC)cc1 + O	-32
trimethylsilyl	C[Si](C)(C)C(CBr)C(=O)O	CNC(=O)C(CBr)[Si](C)(C)C + O	-31
H	O=C(O)CCBr	CNC(=O)CCBr + O	-30

## Proton affinity

substituent	molecule	product	proton affinity (kJ/mol)
ethynyl	C#CCC(=O)OC(C)=O	C#CCC(=[OH+])OC(C)=O	817
fluoromethyl	CC(=O)OC(=O)CCF	CC(=O)OC(=[OH+])CCF	828
2-furyl	CC(=O)OC(=O)Cc1ccco1	CC(=O)OC(=[OH+])Cc1ccco1	836
formyl	CC(=O)OC(=O)CC=O	CC(=O)OC(=[OH+])CC=O	837
4-fluorophenyl	CC(=O)OC(=O)Cc1ccc(F)cc1	CC(=O)OC(=[OH+])Cc1ccc(F)cc1	837
methyl	CCC(=O)OC(C)=O	CCC(=[OH+])OC(C)=O	838
ethyl	CCCC(=O)OC(C)=O	CCCC(=[OH+])OC(C)=O	844
phenyl	CC(=O)OC(=O)Cc1ccccc1	CC(=O)OC(=[OH+])Cc1ccccc1	846
tert-butyl	CC(=O)OC(=O)CC(C)(C)C	CC(=O)OC(=[OH+])CC(C)(C)C	852
benzyl	CC(=O)OC(=O)CCc1ccccc1	CC(=O)OC(=[OH+])CCc1ccccc1	858
carboxymethyl	CC(=O)OC(=O)CCC(=O)O	CC(=O)OC(=[OH+])CCC(=O)O	865
trimethylsilyl	CC(=O)OC(=O)C[Si](C)(C)C	CC(=O)OC(=[OH+])C[Si](C)(C)C	879